**Conformers, computed (isolated molecules, atoms numbered as in the SMILES, hydrogens last, ±0.4 kJ/mol)**

**CC(C)c1cccc(NCN(C)C)c1**

conformer,shape,relative energy (kJ/mol)
1,C1-C2-C4-C5 -119°; C7-C8-N9-C10 -157°; C8-N9-C10-N11 -83°; N9-C10-N11-C12 -64°,0.0
2,C1-C2-C4-C5 53°; C7-C8-N9-C10 -25°; C8-N9-C10-N11 84°; N9-C10-N11-C12 -174°,1.9
3,C1-C2-C4-C5 61°; C7-C8-N9-C10 -171°; C8-N9-C10-N11 61°; N9-C10-N11-C12 -176°,3.4
4,C1-C2-C4-C5 63°; C7-C8-N9-C10 11°; C8-N9-C10-N11 62°; N9-C10-N11-C12 -176°,3.7
5,C1-C2-C4-C5 -121°; C7-C8-N9-C10 -152°; C8-N9-C10-N11 79°; N9-C10-N11-C12 62°,5.2

**CC(C)c1cccc(NCO)c1**

conformer,shape,relative energy (kJ/mol)
1,C1-C2-C4-C5 119°; C7-C8-N9-C10 -159°; C8-N9-C10-O11 64°; N9-C10-O11-H26 -61°,0.0
2,C1-C2-C4-C5 -60°; C7-C8-N9-C10 23°; C8-N9-C10-O11 66°; N9-C10-O11-H26 -61°,0.2
3,C1-C2-C4-C5 119°; C7-C8-N9-C10 23°; C8-N9-C10-O11 65°; N9-C10-O11-H26 -62°,0.4
4,C1-C2-C4-C5 -64°; C7-C8-N9-C10 -158°; C8-N9-C10-O11 65°; N9-C10-O11-H26 -62°,0.6
5,C1-C2-C4-C5 119°; C7-C8-N9-C10 158°; C8-N9-C10-O11 83°; N9-C10-O11-H26 46°,1.2

**CC(C)c1cccc(NCS(C)(=O)=O)c1**

conformer,shape,relative energy (kJ/mol)
1,C1-C2-C4-C5 -119°; C7-C8-N9-C10 46°; C8-N9-C10-S11 79°; N9-C10-S11-C12 -71°,0.0
2,C1-C2-C4-C5 -120°; C7-C8-N9-C10 -142°; C8-N9-C10-S11 79°; N9-C10-S11-C12 -70°,0.0
3,C1-C2-C4-C5 61°; C7-C8-N9-C10 43°; C8-N9-C10-S11 79°; N9-C10-S11-C12 -70°,0.4
4,C1-C2-C4-C5 116°; C7-C8-N9-C10 167°; C8-N9-C10-S11 178°; N9-C10-S11-C12 -68°,5.8
5,C1-C2-C4-C5 64°; C7-C8-N9-C10 -16°; C8-N9-C10-S11 179°; N9-C10-S11-C12 -69°,5.8

**CC(C)c1cccc(NC[N+](=O)[O-])c1**

conformer,shape,relative energy (kJ/mol)
1,C1-C2-C4-C5 120°; C7-C8-N9-C10 -169°; C8-N9-C10-N11 64°; N9-C10-N11-O12 -149°,0.0
2,C1-C2-C4-C5 111°; C7-C8-N9-C10 -172°; C8-N9-C10-N11 65°; N9-C10-N11-O12 31°,0.0
3,C1-C2-C4-C5 -62°; C7-C8-N9-C10 -169°; C8-N9-C10-N11 65°; N9-C10-N11-O12 29°,1.1
4,C1-C2-C4-C5 -63°; C7-C8-N9-C10 -13°; C8-N9-C10-N11 -65°; N9-C10-N11-O12 153°,1.3
5,C1-C2-C4-C5 120°; C7-C8-N9-C10 14°; C8-N9-C10-N11 65°; N9-C10-N11-O12 28°,1.6